# Tautomeric equilibria, computed (gas phase, 298.15 K, ±0.4 to 0.8 kcal/mol)

tautomer A: tautomer B; ΔH (A to B) (kcal/mol); ΔG (A to B) (kcal/mol); B at equilibrium (%)
- CC(=O)NCN(C)C=Cc1ccncc1: C=C(O)NCN(C)C=Cc1ccncc1; 25.8; 26.6; <1
- CC(=O)NCN(C)C=Cc1ccncc1: CC(O)=NCN(C)C=Cc1ccncc1; 13.3; 14.4; <1
- CC(=O)OC=CN(C)CC(F)(F)F: C=C(O)OC=CN(C)CC(F)(F)F; 25.7; 26.4; <1
- CC(=O)OC=CN(C)Cc1ccc([N+](=O)[O-])cc1: C=C(O)OC=CN(C)Cc1ccc([N+](=O)[O-])cc1; 25.8; 26.4; <1
- CC(=O)OC=CN(C)Cc1cccs1: C=C(O)OC=CN(C)Cc1cccs1; 26.2; 26.9; <1
- CC(=O)OCN(C)C=CF: C=C(O)OCN(C)C=CF; 26.3; 26.6; <1
- CN(C)C=C[N+](=O)[O-]: CN(C)C=C=[N+]([O-])O; 41.0; 40.1; <1
- CN(C=CC(F)(F)F)CCC(=O)O: CN(C=CC(F)(F)F)CC=C(O)O; 22.2; 22.7; <1
- CN(C=CC1CCC1)CCC(=O)O: CN(C=CC1CCC1)CC=C(O)O; 20.1; 20.5; <1